Conformers of O=S(=O)(N[C@H]1CC[C@H]2CCCCNC[C@@H]21)[C@@H]1C[C@@H]2CC[C@@H]2C1, computed (gas phase, atoms numbered as in the SMILES, hydrogens last, from a machine-learned potential, ±0.1 kcal/mol):

conformer: shape, ΔE (kcal/mol)
1: O1-S2-N4-C5 14°; S2-N4-C5-C6 166°; O1-S2-C16-C17 48°, 0.00
2: O1-S2-N4-C5 -145°; S2-N4-C5-C6 83°; O1-S2-C16-C17 -175°, 0.39
3: O1-S2-N4-C5 144°; S2-N4-C5-C6 135°; O1-S2-C16-C17 174°, 1.12
4: O1-S2-N4-C5 -11°; S2-N4-C5-C6 77°; O1-S2-C16-C17 52°, 1.29
5: O1-S2-N4-C5 179°; S2-N4-C5-C6 109°; O1-S2-C16-C17 52°, 1.65